**Calculated tautomers (isolated molecules, 298.15 K, from a machine-learned potential, ±1 kJ/mol)**

tautomer A,tautomer B,ΔH (A to B) (kJ/mol),ΔG (A to B) (kJ/mol)
O=CCCF,OC=CCF,32.1,33.1